# Computed acidities of C#Cc1ncccc1[N+](=O)[O-] (gas phase, 298.15 K, machine-learned potential, ±0.5 kcal/mol)

ion formed,atom,deprotonation enthalpy (kcal/mol)
[C-]#Cc1ncccc1[N+](=O)[O-],C,360.7